Geometry of CO[C@](O)(/N=N/c1cccc2c1CCN2)[C@]1(OC)CCCN1, C15H22N4O3 (computed, gas phase, Å, at the energy minimum):

Rotational constants (GHz): 0.523, 0.179, 0.161

44
CO[C@](O)(/N=N/c1cccc2c1CCN2)[C@]1(OC)CCCN1 C15H22N4O3
C -0.886 -1.822 1.428
N -1.504 -4.091 1.647
C -0.633 -2.078 -1.200
H -0.455 -2.619 -3.261
N -0.561 0.113 -0.689
H -1.381 -2.813 3.329
H 1.486 3.351 -1.382
H 0.571 0.611 -2.628
C -1.247 -3.853 0.294
H -2.656 1.201 -1.620
H -1.630 -5.781 -0.591
H -2.936 2.948 -1.475
H 2.061 3.282 2.248
C 1.110 4.139 0.525
H -0.536 1.958 1.390
O 1.984 0.793 -0.246
H 3.712 1.877 0.118
H 3.817 0.099 0.186
C -2.211 2.189 -1.752
C -0.894 -2.516 0.092
H -1.300 -5.025 1.965
C 3.209 0.964 0.435
C -0.075 1.462 -1.068
H 0.413 3.829 2.575
H -1.117 -4.982 -2.880
H 0.112 4.498 0.255
O -1.103 2.370 -0.877
H 0.918 1.168 1.992
H -0.045 -1.144 1.553
C -1.061 -4.295 -2.048
H 3.067 0.995 1.519
H 0.187 -3.268 2.633
N 1.611 3.130 -0.404
C -0.851 -3.010 2.401
C 0.551 1.990 1.381
C -1.347 -4.751 -0.762
O 0.383 1.528 -2.372
H 1.790 4.989 0.565
H -1.912 2.320 -2.789
C 1.050 1.844 -0.071
C 1.056 3.362 1.833
H -1.798 -1.234 1.550
N -0.255 -0.749 -1.531
C -0.693 -2.976 -2.270